Bond strengths, computed (isolated molecules, 298.15 K, some bonds left out, from a machine-learned potential, ±0.5 kcal/mol):

OOCCc1ccc(C(F)(F)F)cc1:

bond: radicals formed | bond dissociation enthalpy (kcal/mol)
O-O: [OH] + [O]CCc1ccc(C(F)(F)F)cc1 | 44.6
C-O: [O]O + [CH2]Cc1ccc(C(F)(F)F)cc1 | 71.0
O-H: [O]OCCc1ccc(C(F)(F)F)cc1 + [H] | 86.0
C-H: OOC[CH]c1ccc(C(F)(F)F)cc1 + [H] | 89.6
C-C: [CH2]COO + FC(F)(F)c1cc[c]cc1 | 104.5
C-C: OOCCc1cc[c]cc1 + F[C](F)F | 111.3
C-H: OOCCc1[c]cc(C(F)(F)F)cc1 + [H] | 112.9
C-H: OOCCc1c[c]c(C(F)(F)F)cc1 + [H] | 114.0
C-F: OOCCc1ccc([C](F)F)cc1 + [F] | 120.3

OOCCc1cccs1:

O-O: [OH] + [O]CCc1cccs1 | 44.2
C-O: [O]O + [CH2]Cc1cccs1 | 70.5
O-H: [O]OCCc1cccs1 + [H] | 85.6
C-H: OOC[CH]c1cccs1 + [H] | 85.9
C-C: [CH2]COO + [c]1cccs1 | 108.6
C-H: OOCCc1[c]ccs1 + [H] | 115.3
C-H: OOCCc1c[c]cs1 + [H] | 115.3
C-H: OOCCc1cc[c]s1 + [H] | 117.7

C#CC(C)OS(C)(=O)=O:

C-O: C#C[CH]C + CS([O])(=O)=O | 73.8
C-S: C#CC(C)O[S](=O)=O + [CH3] | 77.2
C-C: C#C[CH]OS(C)(=O)=O + [CH3] | 80.8
O-S: C#CC(C)[O] + C[S](=O)=O | 81.4
C-H: C#C[C](C)OS(C)(=O)=O + [H] | 88.3
C-H: C#CC([CH2])OS(C)(=O)=O + [H] | 103.7
C-H: C#CC(C)OS([CH2])(=O)=O + [H] | 105.2
C-C: [C]#C + C[CH]OS(C)(=O)=O | 119.6
C-H: [C]#CC(C)OS(C)(=O)=O + [H] | 133.8

C#CCCCOS(C)(=O)=O:

C-S: C#CCCCO[S](=O)=O + [CH3] | 78.6
C-C: C#C[CH2] + [CH2]COS(C)(=O)=O | 80.8
O-S: C#CCCC[O] + C[S](=O)=O | 81.9
C-O: C#CCC[CH2] + CS([O])(=O)=O | 89.3
C-H: C#C[CH]CCOS(C)(=O)=O + [H] | 90.4
C-C: C#CC[CH2] + [CH2]OS(C)(=O)=O | 92.5
C-H: C#CCC[CH]OS(C)(=O)=O + [H] | 98.7
C-H: C#CC[CH]COS(C)(=O)=O + [H] | 100.6
C-H: C#CCCCOS([CH2])(=O)=O + [H] | 105.3
C-C: [C]#C + [CH2]CCOS(C)(=O)=O | 126.2
C-H: [C]#CCCCOS(C)(=O)=O + [H] | 133.1

C=CCC(C)OS(C)(=O)=O:

C-C: [CH2]C=C + C[CH]OS(C)(=O)=O | 75.0
C-S: C=CCC(C)O[S](=O)=O + [CH3] | 77.2
O-S: C=CCC(C)[O] + C[S](=O)=O | 82.9
C-H: C=C[CH]C(C)OS(C)(=O)=O + [H] | 86.5
C-O: C=CC[CH]C + CS([O])(=O)=O | 90.1
C-C: C=CC[CH]OS(C)(=O)=O + [CH3] | 92.2
C-H: C=CC[C](C)OS(C)(=O)=O + [H] | 99.1
C-C: [CH]=C + [CH2]C(C)OS(C)(=O)=O | 101.8
C-H: [CH2]C(CC=C)OS(C)(=O)=O + [H] | 103.3
C-H: [CH2]S(=O)(=O)OC(C)CC=C + [H] | 105.2
C-H: C=[C]CC(C)OS(C)(=O)=O + [H] | 107.9
C-H: [CH]=CCC(C)OS(C)(=O)=O + [H] | 111.3

CC(=O)C(C)OS(C)(=O)=O:

C-S: CC(=O)C(C)O[S](=O)=O + [CH3] | 78.7
C-O: C[CH]C(C)=O + CS([O])(=O)=O | 79.8
O-S: CC(=O)C(C)[O] + C[S](=O)=O | 80.5
C-C: C[C]=O + C[CH]OS(C)(=O)=O | 81.6
C-C: CC(=O)[CH]OS(C)(=O)=O + [CH3] | 84.8
C-C: [CH3] + CC([C]=O)OS(C)(=O)=O | 86.4
C-H: C[C](OS(C)(=O)=O)C(C)=O + [H] | 89.9
C-H: [CH2]C(=O)C(C)OS(C)(=O)=O + [H] | 96.8
C-H: [CH2]C(OS(C)(=O)=O)C(C)=O + [H] | 102.8
C-H: [CH2]S(=O)(=O)OC(C)C(C)=O + [H] | 104.8